Reaction energies (calculated, isolated molecules, 298.15 K, ±0.9 kcal/mol):

{"reaction": "CC(=O)NCC(CN)C(=O)NCC(C)(C)C + ClCl → CC(=O)NCC(C(=O)NCC(C)(C)C)C(N)Cl + Cl", "type": "chlorination of a saturated carbon", "delta_h_kcal_per_mol": -33.9, "gibbs_energy_of_reaction_kcal_per_mol": -32.2}
{"reaction": "CC(=O)NCC(CN)C(=O)NCC(C)(C)C + O → CC(=O)O + CC(C)(C)CNC(=O)C(CN)CN", "type": "hydrolysis of the C(=O)-N bond", "delta_h_kcal_per_mol": 7.8, "gibbs_energy_of_reaction_kcal_per_mol": 6.2}
{"reaction": "CC(=O)NCC(CN)C(=O)NCC(C)(C)C + O → CC(=O)NCC(CN)C(=O)O + CC(C)(C)CN", "type": "hydrolysis of the C(=O)-N bond", "delta_h_kcal_per_mol": 9.5, "gibbs_energy_of_reaction_kcal_per_mol": 7.5}
{"reaction": "CC(=O)NCC(CN)C(=O)NCC(C)(C)C + C → CC(C)C + CCNC(=O)C(CN)CNC(C)=O", "type": "exchange of groups with methane", "delta_h_kcal_per_mol": 4.7, "gibbs_energy_of_reaction_kcal_per_mol": 3.0}
{"reaction": "CC(C)(C)COc1cccc(S(C)(=O)=O)c1 + C → CC + CC(C)COc1cccc(S(C)(=O)=O)c1", "type": "exchange of groups with methane", "delta_h_kcal_per_mol": 5.4, "gibbs_energy_of_reaction_kcal_per_mol": 3.9}
{"reaction": "CC(C)(C)COc1cccc(S(C)(=O)=O)c1 + ClCl → CC(C)(C)C(Cl)Oc1cccc(S(C)(=O)=O)c1 + Cl", "type": "chlorination of a saturated carbon", "delta_h_kcal_per_mol": -31.8, "gibbs_energy_of_reaction_kcal_per_mol": -30.7}
{"reaction": "CC(C)(C)COc1cccc(S(C)(=O)=O)c1 + ClCl → CC(C)(CCl)COc1cccc(S(C)(=O)=O)c1 + Cl", "type": "chlorination of a saturated carbon", "delta_h_kcal_per_mol": -28.4, "gibbs_energy_of_reaction_kcal_per_mol": -27.4}
{"reaction": "CC(C)(C)COc1cccc(S(C)(=O)=O)c1 + O[N+](=O)[O-] → CC(C)(C)COc1cccc(S(C)(=O)=O)c1[N+](=O)[O-] + O", "type": "nitration of the aromatic ring with nitric acid", "delta_h_kcal_per_mol": -20.8, "gibbs_energy_of_reaction_kcal_per_mol": -19.0}
{"reaction": "CC(=O)c1c(B(O)OP(C)C)noc1S(C)(=O)=O + O → CP(C)OB(O)c1noc(S(C)(=O)=O)c1C(C)(O)O", "type": "hydration of the carbonyl group", "delta_h_kcal_per_mol": -5.6, "gibbs_energy_of_reaction_kcal_per_mol": 6.8}
{"reaction": "CC(=O)c1c(B(O)OP(C)C)noc1S(C)(=O)=O + NO → CC(=NO)c1c(B(O)OP(C)C)noc1S(C)(=O)=O + O", "type": "oxime formation", "delta_h_kcal_per_mol": -11.5, "gibbs_energy_of_reaction_kcal_per_mol": -10.9}
{"reaction": "CC(=O)c1c(B(O)OP(C)C)noc1S(C)(=O)=O + ClCl → CC(=O)c1c(B(O)OP(C)C)noc1S(=O)(=O)CCl + Cl", "type": "chlorination of a saturated carbon", "delta_h_kcal_per_mol": -20.7, "gibbs_energy_of_reaction_kcal_per_mol": -21.1}
{"reaction": "CC(=O)c1c(B(O)OP(C)C)noc1S(C)(=O)=O + C → CC=O + Cc1c(B(O)OP(C)C)noc1S(C)(=O)=O", "type": "exchange of groups with methane", "delta_h_kcal_per_mol": 5.9, "gibbs_energy_of_reaction_kcal_per_mol": 2.2}